Distorted molecules, computed positions (Å) and forces (eV/Å, ±0.009). Atoms in the order of the SMILES, hydrogens last

Cl/C=C/c1ccco1

Energy above the relaxed shape: 5.776 eV

atom x y z Fx Fy Fz
Cl1 2.384 -2.847 -1.632 0.746 0.142 0.973
C2 1.829 -1.632 -0.468 -7.345 -0.192 -7.455
C3 0.498 -1.155 -1.025 5.841 2.588 7.628
C4 -0.198 -0.007 -0.303 19.262 -10.227 4.105
C5 -1.252 0.393 -0.426 -19.720 13.024 -3.244
C6 -1.492 1.651 0.683 3.076 -4.106 0.645
C7 -0.340 1.255 1.550 -5.523 1.942 -4.630
O8 0.459 0.344 1.068 -0.748 -1.217 -3.082
H9 2.294 -1.495 0.416 1.257 0.606 2.553
H10 0.007 -1.318 -1.884 -0.760 -1.505 -3.177
H11 -1.844 0.586 -1.436 1.129 -1.288 2.401
H12 -2.379 2.373 0.698 1.707 -1.352 0.337
H13 0.010 1.792 2.319 1.077 1.588 2.949

COP(=O)(OC)OCC(=O)CBr

Energy above the relaxed shape: 0.400 eV

atom x y z Fx Fy Fz
C1 3.324 0.001 -0.852 -0.358 -0.155 0.387
O2 2.104 0.786 -0.846 1.448 -0.115 -0.003
P3 0.793 0.022 -0.579 -2.090 2.353 -3.218
O4 0.668 -0.793 0.575 0.036 -1.859 2.522
O5 0.535 -0.644 -1.987 -0.549 -0.845 0.286
C6 -0.636 -1.565 -2.110 2.626 0.535 0.171
O7 -0.268 1.239 -0.604 -0.215 0.011 1.040
C8 -0.927 1.559 0.670 1.332 -2.174 -1.055
C9 -1.865 0.412 1.035 0.771 0.716 0.870
O10 -2.473 -0.191 0.206 -0.680 -0.600 -0.729
C11 -1.955 0.044 2.495 -1.054 0.749 0.043
Br12 -2.277 1.683 3.584 -0.027 -0.445 -0.370
H13 3.390 -0.642 -1.722 -0.179 0.131 -0.289
H14 4.127 0.709 -0.838 0.350 0.251 -0.032
H15 3.364 -0.635 0.032 -0.019 0.165 0.041
H16 -0.520 -2.335 -1.380 -0.221 -0.349 0.597
H17 -0.537 -1.992 -3.075 -0.022 -0.212 -0.864
H18 -1.492 -0.986 -2.005 -1.578 0.733 0.274
H19 -0.170 1.685 1.422 0.230 0.144 0.459
H20 -1.478 2.439 0.562 -0.714 1.391 -0.432
H21 -2.822 -0.614 2.635 0.588 0.114 0.200
H22 -1.009 -0.295 2.862 0.321 -0.538 0.099